**Conformers, calculated (gas phase, atoms numbered as in the SMILES, hydrogens last, from a machine-learned potential, ±0.1 kcal/mol)**

OB(O)[C@@H]1CCSCC[C@H]1Sc1ccncc1

conformer  shape                                                                                             relative energy (kcal/mol)
1          H18-O1-B2-O3 2°; O1-B2-O3-H19 -177°; O1-B2-C4-C5 -11°; C9-C10-S11-C12 -68°; C10-S11-C12-C13 126°  0.00
2          H18-O1-B2-O3 -4°; O1-B2-O3-H19 177°; O1-B2-C4-C5 71°; C9-C10-S11-C12 -74°; C10-S11-C12-C13 169°   2.09
3          H18-O1-B2-O3 0°; O1-B2-O3-H19 -3°; O1-B2-C4-C5 -90°; C9-C10-S11-C12 -71°; C10-S11-C12-C13 170°    2.98
4          H18-O1-B2-O3 3°; O1-B2-O3-H19 -6°; O1-B2-C4-C5 -113°; C9-C10-S11-C12 57°; C10-S11-C12-C13 78°     4.09
5          H18-O1-B2-O3 -4°; O1-B2-O3-H19 3°; O1-B2-C4-C5 66°; C9-C10-S11-C12 -83°; C10-S11-C12-C13 131°     4.59

OB(O)[C@@H]1CCc2cc3sccc3cc21

conformer  shape                                                   relative energy (kcal/mol)
1          H16-O1-B2-O3 180°; O1-B2-O3-H17 179°; O1-B2-C4-C5 -58°  0.00
2          H16-O1-B2-O3 -1°; O1-B2-O3-H17 3°; O1-B2-C4-C5 20°      1.58
3          H16-O1-B2-O3 0°; O1-B2-O3-H17 0°; O1-B2-C4-C5 110°      3.17

OB(O)[C@@H]1CCc2ccccc2C1

conformer  shape                                                     relative energy (kcal/mol)
1          H14-O1-B2-O3 -179°; O1-B2-O3-H15 180°; O1-B2-C4-C5 -170°  0.00
2          H14-O1-B2-O3 -179°; O1-B2-O3-H15 179°; O1-B2-C4-C5 -30°   0.19
3          H14-O1-B2-O3 0°; O1-B2-O3-H15 -1°; O1-B2-C4-C5 96°        0.56
4          H14-O1-B2-O3 0°; O1-B2-O3-H15 0°; O1-B2-C4-C5 -7°         0.57
5          H14-O1-B2-O3 0°; O1-B2-O3-H15 0°; O1-B2-C4-C5 10°         0.65